Conformers (calculated, isolated molecules, atoms numbered as in the SMILES, hydrogens last, machine-learned potential, ±0.004 eV):

N#C[C@H]1CC[C@]2(OC(F)(F)F)CCCC[C@H]2O1

conformer: shape | relative energy (eV)
1: C5-C6-O7-C8 -53°; C6-O7-C8-F9 -165°; C2 on C3 equatorial; O7 on C6 axial; C12 on C6 equatorial; C15 on C16 equatorial; C5 on C6 equatorial; O7 on C6 axial; O17 on C16 equatorial | 0.000
2: C5-C6-O7-C8 32°; C6-O7-C8-F9 -60°; C2 on C3 equatorial; O7 on C6 axial; C12 on C6 equatorial; C15 on C16 equatorial; C5 on C6 equatorial; O7 on C6 axial; O17 on C16 equatorial | 0.175
3: C5-C6-O7-C8 -81°; C6-O7-C8-F9 162° | 0.267
4: C5-C6-O7-C8 -76°; C6-O7-C8-F9 38° | 0.286

N#C[C@H]1CC[C@]2(OC(F)(F)F)CCCC[C@@H]2O1

1: C5-C6-O7-C8 -83°; C6-O7-C8-F9 -77°; C2 on C3 equatorial; O7 on C6 axial; C12 on C6 equatorial; C15 on C16 axial; C5 on C6 axial; O7 on C6 equatorial; O17 on C16 equatorial | 0.000
2: C5-C6-O7-C8 158°; C6-O7-C8-F9 44°; C2 on C3 equatorial; O7 on C6 axial; C12 on C6 equatorial; C15 on C16 axial; C5 on C6 axial; O7 on C6 equatorial; O17 on C16 equatorial | 0.027
3: C5-C6-O7-C8 -81°; C6-O7-C8-F9 -77° | 0.046
4: C5-C6-O7-C8 72°; C6-O7-C8-F9 76° | 0.052
5: C5-C6-O7-C8 37°; C6-O7-C8-F9 169° | 0.111

N#C[C@H]1CC[C@]2([N+](=O)[O-])CCC[C@H]3CCC[C@@]32OC1

conformer: shape; relative energy (eV)
1: C5-C6-N7-O8 146°; 0.000
2: C5-C6-N7-O8 -38°; 0.163

N#C[C@H]1CC[C@]2([N+](=O)[O-])CCC[C@@H]3CCC[C@]32OC1

conformer: shape | relative energy (eV)
1: C5-C6-N7-O8 -145°; C5 on C6 equatorial; N7 on C6 axial; C14 on C13 equatorial; C16 on C17 equatorial; O18 on C17 axial | 0.000
2: C5-C6-N7-O8 48°; C5 on C6 equatorial; N7 on C6 axial; C14 on C13 equatorial; C16 on C17 equatorial; O18 on C17 axial | 0.016
3: C5-C6-N7-O8 -70°; C5 on C6 equatorial; N7 on C6 axial; C14 on C13 equatorial; C16 on C17 equatorial; O18 on C17 axial | 0.086
4: C5-C6-N7-O8 -160° | 0.134
5: C5-C6-N7-O8 -105° | 0.142

N#C[C@H]1CC[C@]2([N+](=O)[O-])CCC[C@@H]3CCC[C@@]32OC1

1: C5-C6-N7-O8 150°; C5 on C6 equatorial; N7 on C6 axial; C14 on C13 equatorial; C16 on C17 axial; O18 on C17 equatorial | 0.000
2: C5-C6-N7-O8 149°; C5 on C6 equatorial; N7 on C6 axial; C14 on C13 equatorial; C16 on C17 axial; O18 on C17 equatorial | 0.063
3: C5-C6-N7-O8 146°; C5 on C6 equatorial; N7 on C6 axial; C14 on C13 equatorial; C16 on C17 axial; O18 on C17 equatorial | 0.174
4: C5-C6-N7-O8 -50° | 0.186
5: C5-C6-N7-O8 -55°; C5 on C6 equatorial; N7 on C6 axial; C14 on C13 equatorial; C16 on C17 axial; O18 on C17 equatorial | 0.196

N#C[C@H]1CC[C@@]2([N+](=O)[O-])CCC[C@H]3CCC[C@]32OC1

1: C5-C6-N7-O8 -145°; C5 on C6 equatorial; N7 on C6 axial; C14 on C13 equatorial; C16 on C17 axial; O18 on C17 equatorial | 0.000
2: C5-C6-N7-O8 8°; C5 on C6 equatorial; N7 on C6 axial; C14 on C13 equatorial; C16 on C17 axial; O18 on C17 equatorial | 0.019